**Isomers (computed, gas phase, 298.15 K)**

C4H8F3NS (±0.018 eV):

{"isomer": "NC[C@H](CS)C(F)(F)F", "delta_h_relative_to_the_lowest_isomer_listed_ev": 0.000}
{"isomer": "NCCSCC(F)(F)F", "delta_h_relative_to_the_lowest_isomer_listed_ev": 0.165}
{"isomer": "CSCNCC(F)(F)F", "delta_h_relative_to_the_lowest_isomer_listed_ev": 0.335}

C6H8OSi (±0.008 eV):

{"isomer": "C#C/C=C\\[C@H]([SiH3])C=O", "delta_h_relative_to_the_lowest_isomer_listed_ev": 0.000}
{"isomer": "C#C/C=C/[C@H]([SiH3])C=O", "delta_h_relative_to_the_lowest_isomer_listed_ev": 0.078}

C9H10N2O3 (±0.03 eV):

{"isomer": "CC(=O)OC[C@](N)(C#N)c1ccco1", "delta_h_relative_to_the_lowest_isomer_listed_ev": 0.000}
{"isomer": "O=C(O[C@H]1CCCO1)c1cccnn1", "delta_h_relative_to_the_lowest_isomer_listed_ev": 0.414}

C6H9N (±0.007 eV):

{"isomer": "C=C/C=N/C1CC1", "delta_h_relative_to_the_lowest_isomer_listed_ev": 0.000}
{"isomer": "C=C/C=N\\C1CC1", "delta_h_relative_to_the_lowest_isomer_listed_ev": 0.155}